Relaxed molecules, calculated positions (Å). Atoms in no particular order

atom  x (Å)   y (Å)   z (Å)
H1    -1.629  0.426   -1.950
H2    1.137   -0.582  1.889
C3    -0.330  0.312   0.510
C4    -1.307  -0.573  -1.658
C5    1.376   1.596   1.961
H6    -1.153  -0.159  1.049
O7    2.034   1.013   0.829
H8    -1.037  -1.111  -2.566
O9    0.381   -1.741  -0.376
H10   1.559   0.552   -1.006
O11   0.885   0.168   -1.585
H12   0.783   -2.155  -1.146
C13   -2.408  -1.260  -0.992
H14   -0.628  1.325   0.238
C15   0.884   0.345   1.393
H16   1.959   1.577   2.871
H17   0.841   2.514   1.752
N18   -3.284  -1.781  -0.445
C19   -0.060  -0.466  -0.773

Bonds of each atom but hydrogen, with their lengths:
C3: H6 1.091, H14 1.090, C15 1.502, C19 1.525
C4: H1 1.089, H8 1.089, C13 1.459, C19 1.533
C5: O7 1.433, C15 1.459, H16 1.081, H17 1.083
O7: C5 1.433, C15 1.445
O9: H12 0.962, C19 1.406
O11: H10 0.968, C19 1.398
C13: C4 1.459, N18 1.157
C15: H2 1.081, C3 1.502, C5 1.459, O7 1.445
N18: C13 1.157
C19: C3 1.525, C4 1.533, O9 1.406, O11 1.398

Triple bond: C13#N18

SMILES: N#CCC(O)(O)C[C@@H]1CO1

Atoms in the order of the SMILES: N18, C13, C4, C19, O11, O9, C3, C15, C5, O7

---

atom  x (Å)   y (Å)   z (Å)
H1    -4.311  0.623   -1.610
C2    -3.334  0.139   -1.608
C3    2.637   -0.739  0.024
H4    -1.274  -1.653  -0.398
H5    -3.095  -0.384  2.112
S6    5.185   2.388   0.783
H7    -4.512  0.063   1.159
C8    3.129   0.588   0.319
C9    4.442   0.849   0.436
C10   1.341   -1.095  -0.122
H11   -3.646  -1.442  0.797
C12   -3.529  -0.405  1.114
C13   0.203   -0.206  -0.013
C14   -1.072  -0.604  -0.176
H15   1.118   -2.133  -0.341
H16   0.384   0.840   0.207
H17   -3.474  -0.936  -1.727
H18   4.052   3.094   0.872
H19   3.391   -1.509  -0.089
H20   2.418   1.394   0.448
H21   -2.765  0.520   -2.454
H22   5.171   0.057   0.309
P23   -2.461  0.549   -0.042

Bonds of each atom but hydrogen, with their lengths:
C2: H1 1.090, H17 1.091, H21 1.088, P23 1.839
C3: C8 1.446, C10 1.352, H19 1.084
S6: C9 1.744, H18 1.338
C8: C3 1.446, C9 1.344, H20 1.082
C9: S6 1.744, C8 1.344, H22 1.084
C10: C3 1.352, C13 1.448, H15 1.084
C12: H5 1.088, H7 1.090, H11 1.091, P23 1.840
C13: C10 1.448, C14 1.346, H16 1.084
C14: H4 1.091, C13 1.346, P23 1.810
P23: C2 1.839, C12 1.840, C14 1.810

Double bonds: C3=C10, C8=C9, C13=C14

SMILES: CP(C)/C=C/C=C\C=C\S

Atoms in the order of the SMILES: C12, P23, C2, C14, C13, C10, C3, C8, C9, S6

---

atom  x (Å)   y (Å)   z (Å)
C1    0.567   -1.090  2.547
C2    -2.861  1.175   -0.171
C3    -1.034  0.929   -1.875
H4    -1.620  0.539   -2.705
C5    0.538   -0.098  1.573
C6    0.219   0.485   -1.743
O7    0.780   -0.431  -2.597
H8    -3.588  0.729   -0.849
H9    -3.389  1.879   0.472
C10   1.199   0.849   -0.669
H11   -2.176  2.690   -1.534
C12   2.052   -1.362  0.208
C13   2.095   -2.365  1.169
H14   -2.453  0.378   0.449
H15   -1.044  2.324   -0.255
H16   0.002   -1.003  3.464
C17   1.347   -2.207  2.322
H18   0.108   -0.724  -3.219
H19   2.623   -1.471  -0.704
H20   2.175   0.973   -1.139
C21   1.276   -0.219  0.397
H22   2.692   -3.255  1.036
H23   0.925   1.799   -0.219
F24   1.386   -3.173  3.258
H25   -0.071  0.783   1.734
C26   -1.747  1.870   -0.953

Bonds of each atom but hydrogen, with their lengths:
C1: C5 1.391, H16 1.081, C17 1.381
C2: H8 1.090, H9 1.090, H14 1.089, C26 1.528
C3: H4 1.088, C6 1.336, C26 1.498
C5: C1 1.391, C21 1.394, H25 1.083
C6: C3 1.336, O7 1.372, C10 1.499
O7: C6 1.372, H18 0.961
C10: C6 1.499, H20 1.090, C21 1.511, H23 1.086
C12: C13 1.390, H19 1.082, C21 1.394
C13: C12 1.390, C17 1.383, H22 1.080
C17: C1 1.381, C13 1.383, F24 1.346
C21: C5 1.394, C10 1.511, C12 1.394
F24: C17 1.346
C26: C2 1.528, C3 1.498, H11 1.093, H15 1.090

Double bond: C3=C6
Aromatic bonds: C1:C5, C1:C17, C5:C21, C12:C13, C12:C21, C13:C17

SMILES: CC/C=C(/O)Cc1ccc(F)cc1

Atoms in the order of the SMILES: C2, C26, C3, C6, O7, C10, C21, C5, C1, C17, F24, C13, C12

---

atom  x (Å)   y (Å)   z (Å)
F1    2.846   -3.021  -2.771
F2    3.639   -3.165  -0.777
C3    -0.454  1.551   0.186
C4    -2.788  1.221   1.342
H5    -4.209  -0.498  1.418
C6    0.056   -0.564  -0.973
H7    -1.005  -0.716  -1.118
H8    0.624   -2.375  -1.978
C9    2.327   -1.279  -1.275
C10   2.781   -0.141  -0.611
H11   2.213   1.671   0.382
H12   -0.360  3.603   1.208
H13   -2.569  0.087   3.244
C14   -2.231  0.142   2.222
H15   -1.196  -0.129  2.070
C16   3.318   -2.298  -1.750
C17   -3.208  -0.209  1.133
H18   -2.444  2.225   -0.559
H19   3.842   0.019   -0.480
C20   -0.706  2.694   0.754
H21   -2.821  -0.715  0.261
C22   1.869   0.783   -0.131
C23   0.967   -1.493  -1.457
C24   -1.911  1.895   0.332
H25   -3.536  1.863   1.792
C26   0.495   0.580   -0.307
F27   4.462   -1.733  -2.154

Bonds of each atom but hydrogen, with their lengths:
F1: C16 1.337
F2: C16 1.342
C3: C20 1.301, C24 1.504, C26 1.444
C4: C14 1.500, C17 1.505, C24 1.498, H25 1.084
C6: H7 1.082, C23 1.388, C26 1.395
C9: C10 1.394, C16 1.499, C23 1.389
C10: C9 1.394, H19 1.081, C22 1.384
C14: C4 1.500, H13 1.078, H15 1.081, C17 1.505
C16: F1 1.337, F2 1.342, C9 1.499, F27 1.338
C17: C4 1.505, H5 1.080, C14 1.505, H21 1.080
C20: C3 1.301, H12 1.073, C24 1.506
C22: C10 1.384, H11 1.082, C26 1.400
C23: C6 1.388, H8 1.080, C9 1.389
C24: C3 1.504, C4 1.498, H18 1.089, C20 1.506
C26: C3 1.444, C6 1.395, C22 1.400
F27: C16 1.338

Double bond: C3=C20
Aromatic bonds: C6:C23, C6:C26, C9:C10, C9:C23, C10:C22, C22:C26

SMILES: FC(F)(F)c1ccc(C2=C[C@@H]2C2CC2)cc1

Atoms in the order of the SMILES: F27, C16, F1, F2, C9, C10, C22, C26, C3, C20, C24, C4, C14, C17, C6, C23

---

atom  x (Å)   y (Å)   z (Å)
C1    1.403   2.531   1.182
H2    -0.979  -4.030  -3.348
N3    -2.143  0.202   3.131
H4    0.278   -3.955  -2.095
H5    -0.037  1.930   -1.015
C6    0.568   1.361   1.585
H7    2.380   2.257   0.805
H8    -0.042  -2.928  -0.081
C9    -0.036  0.867   -0.815
C10   0.270   -0.963  0.708
C11   -0.349  -1.397  -1.572
C12   -1.452  1.003   2.650
C13   -0.347  -0.020  -1.825
C14   1.032   3.807   1.243
H15   1.708   4.585   0.920
H16   1.046   0.826   2.407
C17   -0.039  -1.872  -0.301
C18   0.279   0.404   0.468
H19   0.062   4.099   1.613
H20   -1.442  -3.837  -1.643
H21   0.495   -1.333  1.700
C22   -0.701  -3.581  -2.400
O23   -0.666  -2.184  -2.628
H24   -0.592  0.322   -2.820
O25   -0.694  1.906   2.132

Bonds of each atom but hydrogen, with their lengths:
C1: C6 1.493, H7 1.082, C14 1.330
N3: C12 1.162
C6: C1 1.493, H16 1.091, C18 1.499, O25 1.479
C9: H5 1.082, C13 1.380, C18 1.400
C10: C17 1.393, C18 1.388, H21 1.082
C11: C13 1.400, C17 1.392, O23 1.355
C12: N3 1.162, O25 1.288
C13: C9 1.380, C11 1.400, H24 1.080
C14: C1 1.330, H15 1.080, H19 1.078
C17: H8 1.079, C10 1.393, C11 1.392
C18: C6 1.499, C9 1.400, C10 1.388
C22: H2 1.085, H4 1.091, H20 1.090, O23 1.416
O23: C11 1.355, C22 1.416
O25: C6 1.479, C12 1.288

Double bond: C1=C14
Triple bond: N3#C12
Aromatic bonds: C9:C13, C9:C18, C10:C17, C10:C18, C11:C13, C11:C17

SMILES: C=C[C@@H](OC#N)c1ccc(OC)cc1

Atoms in the order of the SMILES: C14, C1, C6, O25, C12, N3, C18, C9, C13, C11, O23, C22, C17, C10

---

atom  x (Å)   y (Å)   z (Å)
C1    -0.692  0.288   -0.386
H2    4.056   -0.352  1.061
H3    3.771   -1.886  0.197
C4    -2.620  -0.233  -1.754
S5    0.760   1.160   0.008
H6    0.324   0.288   2.191
H7    3.010   2.040   4.080
S8    1.887   -1.297  1.433
H9    2.941   1.802   1.658
H10   -5.107  -0.452  -2.514
C11   2.211   1.297   2.281
H12   -1.014  -0.485  0.299
C13   -4.347  -0.607  -3.276
H14   3.047   -0.381  -0.436
H15   1.539   0.933   4.246
C16   1.219   0.427   1.584
C17   3.347   -0.920  0.462
H18   -1.096  1.276   -2.228
O19   0.973   -2.034  0.533
C20   2.256   1.428   3.606
C21   -1.394  0.539   -1.497
H22   -4.140  -1.672  -3.357
O23   -3.154  0.108   -2.943
H24   -4.671  -0.206  -4.229
O25   -3.106  -1.058  -1.020

Bonds of each atom but hydrogen, with their lengths:
C1: S5 1.739, H12 1.082, C21 1.338
C4: C21 1.471, O23 1.347, O25 1.206
S5: C1 1.739, C16 1.798
S8: C16 1.855, C17 1.793, O19 1.479
C11: H9 1.084, C16 1.492, C20 1.332
C13: H10 1.087, H22 1.088, O23 1.430, H24 1.084
C16: S5 1.798, H6 1.090, S8 1.855, C11 1.492
C17: H2 1.088, H3 1.088, S8 1.793, H14 1.089
O19: S8 1.479
C20: H7 1.081, C11 1.332, H15 1.081
C21: C1 1.338, C4 1.471, H18 1.080
O23: C4 1.347, C13 1.430
O25: C4 1.206

Double bonds: C1=C21, C4=O25, S8=O19, C11=C20

SMILES: C=C[C@@H](S/C=C/C(=O)OC)[S@](C)=O

Atoms in the order of the SMILES: C20, C11, C16, S5, C1, C21, C4, O25, O23, C13, S8, C17, O19